Conformers (calculated, isolated molecules, atoms numbered as in the SMILES, hydrogens last, ±0.004 eV)

**N[C@@H]1CCC[C@@]2(C=O)[C@@H](C(=O)Nc3cnns3)CC[C@H]12**

conformer,shape,ΔE (eV)
1,H21-N1-C2-C3 -44°; C5-C6-C7-O8 21°; C6-C9-C10-O11 83°; C9-C10-N12-C13 175°; C10-N12-C13-C14 -178°; N1 on C2 axial; C7 on C6 axial; C9 on C6 equatorial; C19 on C20 equatorial,0.000
2,H21-N1-C2-C3 -57°; C5-C6-C7-O8 152°; C6-C9-C10-O11 79°; C9-C10-N12-C13 175°; C10-N12-C13-C14 3°; N1 on C2 axial; C7 on C6 axial; C9 on C6 equatorial; C19 on C20 equatorial,0.096
3,H21-N1-C2-C3 174°; C5-C6-C7-O8 12°; C6-C9-C10-O11 82°; C9-C10-N12-C13 174°; C10-N12-C13-C14 -178°; N1 on C2 axial; C7 on C6 axial; C9 on C6 equatorial; C19 on C20 equatorial,0.114

**N[C@@H]1CCC[C@@]2(C=O)[C@@H]1CC[C@H]2C(=O)Nc1cnns1**

conformer,shape,ΔE (eV)
1,H21-N1-C2-C3 -176°; C5-C6-C7-O8 -122°; C11-C12-C13-O14 19°; C12-C13-N15-C16 -175°; C13-N15-C16-C17 -6°; N1 on C2 equatorial; C7 on C6 axial; C12 on C6 equatorial; C10 on C9 axial; hydrogen bond N15-H···O8 1.98 Å,0.000
2,H21-N1-C2-C3 -179°; C5-C6-C7-O8 -110°; C11-C12-C13-O14 17°; C12-C13-N15-C16 -173°; C13-N15-C16-C17 -7°; N1 on C2 equatorial; C7 on C6 axial; C12 on C6 equatorial; C10 on C9 axial; hydrogen bond N15-H···O8 1.97 Å,0.012
3,H21-N1-C2-C3 -58°; C5-C6-C7-O8 169°; C11-C12-C13-O14 155°; C12-C13-N15-C16 -177°; C13-N15-C16-C17 180°; N1 on C2 equatorial; C7 on C6 axial; C12 on C6 equatorial; C10 on C9 axial,0.022
4,H21-N1-C2-C3 -55°; C5-C6-C7-O8 -106°; C11-C12-C13-O14 13°; C12-C13-N15-C16 -177°; C13-N15-C16-C17 177°; hydrogen bond N15-H···O8 2.00 Å,0.031
5,H21-N1-C2-C3 64°; C5-C6-C7-O8 169°; C11-C12-C13-O14 155°; C12-C13-N15-C16 -177°; C13-N15-C16-C17 179°; N1 on C2 equatorial; C7 on C6 axial; C12 on C6 equatorial; C10 on C9 axial,0.057

**N[C@@H]1CCC[C@]2(C=O)[C@@H](C(=O)Nc3cnns3)CC[C@@H]12**

conformer,shape,ΔE (eV)
1,H21-N1-C2-C3 62°; C5-C6-C7-O8 -152°; C6-C9-C10-O11 -100°; C9-C10-N12-C13 -178°; C10-N12-C13-C14 176°; N1 on C2 equatorial; C7 on C6 axial; C9 on C6 equatorial; C19 on C20 equatorial; hydrogen bond N12-H···O8 1.98 Å,0.000
2,H21-N1-C2-C3 -175°; C5-C6-C7-O8 135°; C6-C9-C10-O11 71°; C9-C10-N12-C13 176°; C10-N12-C13-C14 -178°; N1 on C2 equatorial; C7 on C6 axial; C9 on C6 equatorial; C19 on C20 equatorial,0.008
3,H21-N1-C2-C3 63°; C5-C6-C7-O8 170°; C6-C9-C10-O11 -7°; C9-C10-N12-C13 179°; C10-N12-C13-C14 -179°; N1 on C2 equatorial; C7 on C6 axial; C9 on C6 equatorial; C19 on C20 equatorial,0.017
4,H21-N1-C2-C3 54°; C5-C6-C7-O8 167°; C6-C9-C10-O11 -3°; C9-C10-N12-C13 179°; C10-N12-C13-C14 -179°; N1 on C2 equatorial; C7 on C6 axial; C9 on C6 equatorial; C19 on C20 equatorial,0.026
5,H21-N1-C2-C3 67°; C5-C6-C7-O8 135°; C6-C9-C10-O11 71°; C9-C10-N12-C13 178°; C10-N12-C13-C14 180°; N1 on C2 equatorial; C7 on C6 axial; C9 on C6 equatorial; C19 on C20 equatorial,0.032

**CC#C/C(C)=C/CC**

conformer,shape,ΔE (eV)
1,C4-C6-C7-C8 -112°,0.000
2,C4-C6-C7-C8 -104°,0.001

**CC#C/C(C)=C\CC**

conformer,shape,ΔE (eV)
1,C4-C6-C7-C8 114°,0.000
2,C4-C6-C7-C8 0°,0.137